Distorted molecules, calculated forces (kJ/mol/Å, ±0.9) and positions (Å). Atoms in the order of the SMILES, hydrogens last

C=C(C)[C@@H]1CC[C@@H]1[Si](C)(C)C

Energy above the relaxed shape: 210.2 kJ/mol

atom,Fx (kJ/mol/Å),Fy (kJ/mol/Å),Fz (kJ/mol/Å),x (Å),y (Å),z (Å)
C1,-534.0,-314.1,486.7,0.363,2.347,-1.482
C2,-44.5,139.3,119.9,-0.346,1.190,-1.675
C3,510.4,-257.2,398.0,-0.289,0.409,-2.966
C4,150.4,-18.3,-256.9,-1.398,0.709,-0.599
C5,-213.0,402.8,-160.9,-1.646,1.398,0.732
C6,-125.5,-261.7,488.9,-1.859,0.093,1.306
C7,85.6,114.7,-36.2,-1.057,-0.586,0.227
Si8,76.8,160.3,18.5,0.704,-0.988,0.730
C9,-319.1,-80.9,-138.8,1.860,-1.395,-0.677
C10,73.2,179.0,288.6,0.599,-2.449,1.849
C11,325.7,-232.9,-211.6,1.472,0.543,1.656
H12,390.6,215.5,-392.9,0.990,2.679,-2.127
H13,60.9,-45.7,-109.0,0.122,2.918,-0.545
H14,-475.3,32.0,-275.7,-1.147,0.440,-3.413
H15,-22.4,230.0,-61.2,-0.107,-0.747,-2.706
H16,-8.2,-8.0,-21.2,0.538,0.762,-3.574
H17,29.4,7.9,44.4,-2.337,0.535,-1.165
H18,56.1,-6.2,36.7,-0.786,1.945,1.064
H19,142.7,-143.3,5.6,-2.522,2.180,0.739
H20,103.4,50.2,-49.6,-2.937,-0.253,1.371
H21,-30.9,16.8,-160.7,-1.517,-0.043,2.413
H22,-87.9,-173.8,-76.4,-1.478,-1.453,-0.154
H23,34.0,55.9,-30.8,1.968,-0.572,-1.351
H24,232.0,-61.0,88.6,2.754,-1.801,-0.388
H25,31.2,82.2,59.1,1.390,-2.223,-1.300
H26,-15.0,-99.5,-11.1,0.151,-3.275,1.359
H27,62.0,-77.9,-143.2,-0.021,-2.106,2.768
H28,-125.7,-34.4,-85.3,1.631,-2.610,2.313
H29,-147.2,94.5,222.8,0.938,0.814,2.479
H30,-178.9,51.5,-48.4,2.533,0.194,2.023
H31,-36.8,-17.9,11.8,1.696,1.387,0.992

CC(=O)OCC[C@@H](Br)C=O

Energy above the relaxed shape: 483.0 kJ/mol

atom,Fx (kJ/mol/Å),Fy (kJ/mol/Å),Fz (kJ/mol/Å),x (Å),y (Å),z (Å)
C1,171.0,128.8,304.6,1.714,-2.092,-0.321
C2,241.8,-57.5,-33.5,0.665,-1.492,0.685
O3,154.2,212.0,-239.9,-0.047,-2.049,1.511
O4,-217.1,-251.4,173.8,1.017,-0.031,0.551
C5,-13.7,123.6,335.1,0.042,0.624,1.350
C6,345.0,1182.9,686.0,-1.299,0.613,0.544
C7,-278.6,516.2,-74.1,-1.159,1.267,-0.681
Br8,37.2,-94.5,68.8,-0.666,3.313,-0.772
C9,304.1,-214.5,-477.5,-0.437,0.599,-1.647
O10,192.1,153.7,-20.5,-0.950,-0.479,-1.968
H11,-2.1,10.0,37.3,1.958,-3.137,-0.162
H12,-154.4,32.5,-270.8,1.503,-1.971,-1.307
H13,-165.8,-169.3,53.5,2.659,-1.378,-0.281
H14,-30.9,43.0,-324.0,-0.002,0.178,2.518
H15,-28.7,-103.0,-128.3,0.388,1.665,1.659
H16,191.5,-182.0,-164.9,-2.075,1.338,1.240
H17,-458.5,-1018.1,1.3,-1.666,-0.197,0.648
H18,9.6,-96.0,-53.2,-2.143,1.600,-1.023
H19,-296.9,-216.8,126.3,0.653,1.237,-2.174

C=CC/C=N\C(=O)CBr

Energy above the relaxed shape: 626.5 kJ/mol

atom,Fx (kJ/mol/Å),Fy (kJ/mol/Å),Fz (kJ/mol/Å),x (Å),y (Å),z (Å)
C1,-177.0,-325.9,-568.3,1.017,1.158,2.893
C2,-509.4,185.3,630.3,1.058,0.549,1.547
C3,118.2,-364.7,209.3,-0.305,0.013,0.963
C4,-45.3,147.3,102.6,-0.694,0.886,-0.173
N5,101.2,-158.0,-138.3,-0.494,0.810,-1.406
C6,-4270.9,202.8,-417.0,0.386,-0.536,-1.905
O7,3975.3,-62.5,458.0,1.342,-0.513,-1.775
C8,294.9,15.3,-257.6,-0.749,-1.401,-2.661
Br9,-40.9,-23.6,66.5,-2.097,-2.136,-1.597
H10,-40.9,-7.4,-64.8,0.179,1.157,3.578
H11,331.6,114.6,137.7,1.884,1.379,3.333
H12,226.0,-0.7,-131.2,1.878,0.471,0.953
H13,135.6,118.1,-133.4,-1.120,-0.163,1.785
H14,-46.4,275.8,-62.5,-0.082,-1.187,0.798
H15,-10.1,-87.1,-17.5,-1.052,1.890,0.195
H16,145.1,-163.4,164.6,-1.271,-0.692,-3.464
H17,-187.1,134.2,21.6,-0.060,-2.255,-3.092

CC/C=C/C=C/Oc1ccccc1

Energy above the relaxed shape: 445.9 kJ/mol

atom,Fx (kJ/mol/Å),Fy (kJ/mol/Å),Fz (kJ/mol/Å),x (Å),y (Å),z (Å)
C1,-135.1,100.8,-430.6,4.094,-3.427,-0.577
C2,281.8,160.6,-143.2,3.851,-2.015,-1.166
C3,-265.6,-100.6,141.9,2.464,-1.687,-1.562
C4,-90.4,239.2,-26.7,1.727,-0.773,-0.871
C5,371.5,-517.3,-274.2,0.277,-0.388,-1.081
C6,1393.3,33.9,612.5,-0.395,0.535,-0.499
O7,-1700.8,411.4,-269.9,-1.490,0.813,-0.651
C8,358.7,93.3,266.1,-2.420,1.385,0.249
C9,292.1,-361.1,-133.1,-3.420,2.262,-0.179
C10,-435.9,418.7,503.5,-4.206,2.746,0.741
C11,45.0,-56.9,-493.7,-4.014,2.671,2.221
C12,-235.3,253.2,734.0,-2.900,1.915,2.491
C13,118.6,-362.2,-691.6,-2.024,1.410,1.692
H14,-156.5,-25.6,281.6,3.607,-3.645,0.278
H15,270.0,-18.5,43.1,5.075,-3.702,-0.528
H16,-18.3,0.8,24.7,3.710,-4.119,-1.344
H17,-101.3,-153.5,-125.7,4.311,-1.172,-0.478
H18,-73.1,-57.9,253.9,4.438,-1.889,-2.234
H19,124.8,127.9,52.6,1.843,-2.472,-2.140
H20,33.0,-100.3,-17.7,2.188,0.022,-0.241
H21,-61.9,57.7,23.0,-0.140,-1.104,-1.802
H22,-71.9,-101.5,-116.9,0.199,1.187,0.290
H23,-43.1,50.2,-145.9,-3.592,2.289,-1.206
H24,69.5,-90.3,28.0,-5.021,3.447,0.407
H25,-24.1,-2.0,-9.0,-4.606,3.170,2.961
H26,9.2,-36.0,-128.8,-2.706,1.884,3.612
H27,46.0,36.2,42.0,-1.316,0.643,1.953